Bonds broken and formed, calculated (isolated molecules, 298.15 K, bond dissociation enthalpies in kJ/mol, ±2 kJ/mol)

C#CC1CCCC1C1CC1 + hydrogen bromide, Br -> BrC1CCCC1C1CC1 + acetylene, C#C; broken C-C in C#CC1CCCC1C1CC1 511, Br-H in hydrogen bromide, Br 365; formed C-Br in BrC1CCCC1C1CC1 292, C-H in acetylene, C#C 557; ΔH 876 - 849 = 27 kJ/mol

C#CC1CCCC1CN + hydrogen bromide, Br -> NCC1CCCC1Br + acetylene, C#C; broken C-C in C#CC1CCCC1CN 513, Br-H in hydrogen bromide, Br 365; formed C-Br in NCC1CCCC1Br 296, C-H in acetylene, C#C 557; ΔH 878 - 853 = 25 kJ/mol

C#CC1CCCC1CO + chloromethane, CCl -> C#CC1CCCC1C + OCCl; broken C-C in C#CC1CCCC1CO 359, C-Cl in chloromethane, CCl 350; formed C-C in C#CC1CCCC1C 370, C-Cl in OCCl 348; ΔH 709 - 718 = -9 kJ/mol